A distorted molecule: calculated positions (bohr), relaxed positions (bohr), forces (hartree/bohr, ±0.00018) and work on the way back, half of force times distance (hartree); atoms in the order of the SMILES, hydrogens last

COc1ccc(CSC(=O)CBr)cc1:

25
positions, relaxed positions, forces, work
C 4.291 -7.256 -1.071 4.105 -7.178 -1.169 -0.4206 -0.2537 -0.1102 0.0346
O 1.944 -6.560 0.460 2.026 -6.747 0.454 0.0814 -0.0705 -0.0023 0.0099
C 0.651 -4.411 0.394 0.739 -4.546 0.129 0.0661 -0.0607 -0.0501 0.0136
C -1.394 -4.821 1.731 -1.363 -4.210 1.692 0.0156 0.3461 -0.1684 0.1093
C -2.523 -2.090 1.704 -2.796 -2.034 1.497 -0.0539 -0.0541 -0.0113 0.0070
C -2.311 -0.236 -0.223 -2.177 -0.148 -0.247 0.0228 0.0259 0.0237 0.0024
C -3.823 2.583 -0.169 -3.727 2.214 -0.426 0.0546 -0.1257 -0.1415 0.0440
S -2.779 4.414 1.922 -2.904 4.557 1.950 0.0180 0.0814 0.1212 0.0064
C -0.538 6.247 0.626 -0.425 6.112 0.362 0.0680 -0.0052 -0.1484 0.0238
O 0.262 5.851 -1.816 0.313 5.583 -1.728 -0.0414 0.0167 0.1175 0.0019
C 0.858 8.315 2.113 0.718 8.227 1.908 -0.0638 -0.0153 0.0034 0.0048
Br -0.526 11.652 0.711 -0.745 11.408 0.835 0.0049 -0.0193 0.0139 0.0027
C -0.261 -0.423 -1.863 -0.082 -0.504 -1.787 0.0177 -0.1164 0.0841 0.0095
C 1.346 -2.623 -1.361 1.381 -2.690 -1.616 -0.0262 0.0653 -0.0346 0.0018
H 3.482 -7.175 -3.143 3.518 -7.174 -3.147 0.0253 -0.0072 0.0360 0.0004
H 4.733 -9.047 -0.554 4.834 -9.028 -0.676 0.0102 -0.0496 0.0161 -0.0009
H 5.344 -6.209 -0.869 5.579 -5.761 -0.891 0.3451 0.3367 0.0672 0.1152
H -1.990 -5.839 2.850 -1.835 -5.677 3.029 -0.0943 -0.1951 0.1949 -0.0057
H -4.307 -2.031 2.753 -4.422 -1.794 2.715 0.0068 0.0086 0.0068 0.0005
H -3.373 3.082 -2.212 -3.493 3.139 -2.248 -0.0118 0.0088 0.0272 0.0005
H -5.489 1.662 -0.083 -5.726 1.836 -0.118 -0.0729 0.0011 0.0152 0.0085
H -0.046 7.966 4.195 0.323 8.035 3.910 0.0471 0.0224 -0.0411 0.0153
H 2.761 8.384 1.225 2.730 8.336 1.542 -0.0071 -0.0045 0.0318 0.0053
H 0.355 0.750 -3.159 0.432 0.948 -3.128 0.0185 0.0640 -0.0630 0.0061
H 3.010 -2.917 -2.576 2.995 -2.905 -2.842 -0.0102 0.0004 0.0119 -0.0015

Sum of the work: 0.4152 hartree. Energy above the relaxed shape: 0.3825 hartree